**Conformers (calculated, isolated molecules, atoms numbered as in the SMILES, hydrogens last, from a machine-learned potential, ±0.4 kJ/mol)**

**NC(=O)c1cc(Cl)n[nH]1**

conformer: shape | energy above the lowest (kJ/mol)
1: H10-N1-C2-O3 178°; N1-C2-C4-C5 0° | 0.0
2: H10-N1-C2-O3 -150°; N1-C2-C4-C5 -158° | 17.6

**NC(=O)c1cc(O)n[nH]1**

1: H10-N1-C2-O3 -1°; N1-C2-C4-C5 0°; C5-C6-O7-H13 180° | 0.0
2: H10-N1-C2-O3 175°; N1-C2-C4-C5 0°; C5-C6-O7-H13 1° | 15.0
3: H10-N1-C2-O3 -151°; N1-C2-C4-C5 -159°; C5-C6-O7-H13 -180° | 17.2

**NC(=O)c1cc([N+](=O)[O-])n[nH]1**

1: H12-N1-C2-O3 -180°; N1-C2-C4-C5 -1°; C5-C6-N7-O8 -180° | 0.0
2: H12-N1-C2-O3 9°; N1-C2-C4-C5 157°; C5-C6-N7-O8 2° | 20.4

**NCc1cc(-c2ccccc2)n[nH]1**

1: H14-N1-C2-C3 170°; N1-C2-C3-C4 152°; C4-C5-C6-C7 -4° | 0.0
2: H14-N1-C2-C3 -58°; N1-C2-C3-C4 88°; C4-C5-C6-C7 -172° | 8.8
3: H14-N1-C2-C3 65°; N1-C2-C3-C4 25°; C4-C5-C6-C7 -173° | 9.9